**Computed enthalpies of isomers of C5H7ClN3O2P (gas phase, 298.15 K, machine-learned potential, ±0.5 kcal/mol)**

isomer	ΔH relative to the lowest isomer listed (kcal/mol)
CP(C)O/N=C/c1onnc1Cl	51.9
C[P@](CCl)c1nn(C=O)nc1O	0.0